Reaction enthalpies from bond strengths, calculated (isolated molecules, 298.15 K, bond dissociation enthalpies in kJ/mol, machine-learned potential, ±2 kJ/mol):

C=NC(=O)CN(C)C + methane, C -> trimethylamine, CN(C)C + C=NC(C)=O; broken N-C in C=NC(=O)CN(C)C 303.5, C-H in methane, C 438.0; formed N-C in trimethylamine, CN(C)C 329.9, C-H in C=NC(C)=O 405.3; ΔH 741.5 - 735.2 = 6.3 kJ/mol

CSC(O)CC(=O)CN(C)C + chloromethane, CCl -> CC(=O)CN(C)C + CSC(O)CCl; broken C-C in CSC(O)CC(=O)CN(C)C 354.0, C-Cl in chloromethane, CCl 349.7; formed C-C in CC(=O)CN(C)C 347.3, C-Cl in CSC(O)CCl 350.5; ΔH 703.7 - 697.8 = 5.9 kJ/mol

COC(=O)c1c[nH]c(C(C)C)n1 + hydrogen chloride, Cl -> CC(C)Cl + COC(=O)c1c[nH]cn1; broken C-C in COC(=O)c1c[nH]c(C(C)C)n1 452.5, Cl-H in hydrogen chloride, Cl 431.1; formed C-Cl in CC(C)Cl 356.8, C-H in COC(=O)c1c[nH]cn1 489.6; ΔH 883.6 - 846.4 = 37.2 kJ/mol